Conformers, calculated (gas phase, atoms numbered as in the SMILES, hydrogens last, machine-learned potential, ±0.1 kcal/mol)

OC[C@H]1C[C@@H]1Cc1ccccc1:

| conformer | shape | ΔE (kcal/mol) |
| --- | --- | --- |
| 1 | H13-O1-C2-C3 43°; O1-C2-C3-C4 -154°; C4-C5-C6-C7 -157°; C5-C6-C7-C8 85° | 0.00 |
| 2 | H13-O1-C2-C3 43°; O1-C2-C3-C4 -152°; C4-C5-C6-C7 -150°; C5-C6-C7-C8 -77° | 0.17 |
| 3 | H13-O1-C2-C3 -49°; O1-C2-C3-C4 82°; C4-C5-C6-C7 -157°; C5-C6-C7-C8 -92° | 0.91 |
| 4 | H13-O1-C2-C3 -51°; O1-C2-C3-C4 83°; C4-C5-C6-C7 86°; C5-C6-C7-C8 87° | 1.14 |
| 5 | H13-O1-C2-C3 51°; O1-C2-C3-C4 -151°; C4-C5-C6-C7 87°; C5-C6-C7-C8 -86° | 1.19 |

OC[C@H]1C[C@H]1F:

| conformer | shape | ΔE (kcal/mol) |
| --- | --- | --- |
| 1 | H7-O1-C2-C3 -63°; O1-C2-C3-C4 -23° | 0.00 |
| 2 | H7-O1-C2-C3 -56°; O1-C2-C3-C4 83° | 0.43 |
| 3 | H7-O1-C2-C3 177°; O1-C2-C3-C4 -159° | 0.92 |
| 4 | H7-O1-C2-C3 64°; O1-C2-C3-C4 74° | 1.14 |